Distorted molecules: computed positions (bohr) and forces (hartree/bohr, ±0.00018); atoms in the order of the SMILES, hydrogens last

C[C@@H]1C=C(Cl)C1

Energy above the relaxed shape: 0.0105 hartree

13
positions, forces
C 2.579 -1.656 0.785 -0.0130 0.0283 0.0592
C 0.932 0.258 -0.552 0.0363 0.0125 -0.0326
C -0.306 2.307 0.989 -0.0477 -0.0312 -0.0225
C -2.638 1.518 0.190 0.0312 0.0002 -0.0025
Cl -5.626 2.462 0.747 -0.0128 0.0062 0.0033
C -1.727 -0.588 -1.543 0.0130 0.0138 0.0188
H 4.271 -0.710 1.745 -0.0216 -0.0142 -0.0182
H 3.116 -3.145 -0.389 0.0131 -0.0225 -0.0202
H 1.412 -2.451 2.370 0.0121 0.0022 -0.0113
H 2.121 1.043 -2.135 -0.0131 -0.0031 0.0109
H 0.233 3.745 2.243 0.0111 0.0144 0.0133
H -2.173 -2.469 -0.938 -0.0068 -0.0102 0.0033
H -2.037 -0.390 -3.556 -0.0018 0.0036 -0.0016

Bond to hydrogen, length, relaxed length, force on H away from its neighbour:
C1–H7 2.163 2.060 -0.0312
C1–H8 1.971 2.059 0.0326
C1–H9 2.123 2.060 -0.0159
C2–H10 2.130 2.062 -0.0166
C3–H11 1.983 2.039 0.0219
C6–H12 2.026 2.058 0.0120
C6–H13 2.046 2.058 0.0022

O=[N+]([O-])c1ccc(C/C(O)=C/B(O)O)cc1

Energy above the relaxed shape: 0.1978 hartree

26
positions, forces
O -9.146 1.785 3.783 0.0346 0.0043 -0.0378
N -7.037 1.135 4.687 -0.0684 0.0529 -0.0574
O -7.076 0.375 6.728 0.0278 -0.0534 0.1112
C -4.605 1.549 3.482 0.0110 -0.0628 0.1001
C -2.503 0.570 4.978 -0.0425 0.0624 -0.1093
C -0.265 0.904 3.687 0.0661 -0.0767 0.1353
C 0.253 1.686 1.508 -0.1057 0.1044 -0.1940
C 2.602 2.029 -0.075 -0.0541 0.1203 0.0553
C 2.890 -0.045 -1.390 0.0987 -0.2362 -0.0349
O 3.684 -2.209 0.325 -0.0302 0.0767 0.0253
C 3.253 -0.684 -3.802 -0.0210 0.0175 -0.0296
B 3.894 -3.447 -4.888 0.0095 0.0057 -0.0558
O 4.581 -5.449 -3.365 -0.0480 0.1115 0.0544
O 4.072 -3.998 -7.729 -0.0202 0.0512 0.0630
C -2.204 2.561 0.058 0.0655 -0.0209 0.0525
C -4.511 2.449 1.152 0.0456 -0.0024 -0.0167
H -2.578 -0.107 6.750 -0.0094 -0.0228 0.0548
H 1.531 0.154 4.485 -0.0157 0.0022 0.0155
H 3.945 2.535 1.304 0.0340 0.0012 0.0047
H 2.407 3.483 -1.610 -0.0044 0.0021 0.0267
H 4.043 -3.806 -0.352 0.0005 -0.0143 -0.0267
H 2.844 1.048 -4.924 0.0051 -0.0205 -0.0103
H 5.124 -6.660 -4.331 0.0416 -0.1010 -0.0713
H 3.482 -2.408 -8.586 0.0131 -0.0336 0.0148
H -2.219 3.527 -1.620 0.0155 0.0151 -0.0463
H -6.066 2.964 0.167 -0.0491 0.0172 -0.0237

Bond to hydrogen, length, relaxed length, force on H away from its neighbour:
C5–H17 1.898 2.039 0.0597
C6–H18 2.104 2.043 -0.0083
C8–H19 1.990 2.062 0.0265
C8–H20 2.123 2.055 -0.0175
O10–H21 1.771 1.834 0.0232
C11–H22 2.104 2.048 -0.0124
O13–H23 1.642 1.812 0.1302
O14–H24 1.900 1.806 -0.0389
C15–H25 1.936 2.043 0.0475
C16–H26 1.911 2.037 0.0568

CSc1ccc(-c2ccc(C)cc2)s1

Energy above the relaxed shape: 0.0574 hartree

26
positions, forces
C -0.594 -1.246 -10.196 -0.0001 -0.0027 -0.0087
S -3.605 -0.764 -8.650 -0.0233 -0.0315 -0.0764
C -2.625 -0.163 -5.867 0.0255 0.1607 0.1080
C -2.418 2.781 -4.896 0.0018 -0.0725 -0.0075
C -1.559 2.987 -2.368 -0.0111 -0.0006 -0.0319
C -1.079 0.688 -1.259 -0.0022 -0.0118 -0.0065
C -0.171 0.181 1.307 -0.0005 -0.0028 -0.0022
C 1.236 2.000 2.612 -0.0001 0.0002 -0.0003
C 2.087 1.539 5.048 -0.0003 -0.0001 -0.0006
C 1.589 -0.752 6.258 0.0005 0.0002 0.0009
C 2.497 -1.221 8.907 0.0002 0.0003 -0.0003
C 0.208 -2.567 4.947 -0.0003 0.0000 -0.0014
C -0.669 -2.112 2.512 -0.0001 -0.0009 0.0017
S -1.704 -1.735 -3.343 0.0117 -0.0366 0.0278
H 0.440 0.524 -10.314 -0.0003 0.0008 0.0013
H 0.514 -2.654 -9.195 -0.0010 -0.0001 0.0003
H -1.014 -1.927 -12.090 0.0016 -0.0002 -0.0008
H -2.915 4.363 -6.085 -0.0015 -0.0033 -0.0034
H -1.345 4.758 -1.380 -0.0004 0.0008 -0.0008
H 1.696 3.768 1.698 0.0001 0.0002 0.0000
H 3.179 2.971 6.017 0.0000 0.0001 0.0000
H 1.388 -0.140 10.266 -0.0001 0.0000 0.0001
H 4.464 -0.656 9.125 -0.0001 0.0001 0.0000
H 2.342 -3.210 9.402 -0.0001 -0.0002 0.0001
H -0.202 -4.361 5.839 -0.0001 -0.0001 0.0002
H -1.770 -3.543 1.553 0.0000 0.0002 0.0002

Bond to hydrogen, length, relaxed length, force on H away from its neighbour:
C1–H15 2.053 2.053 0.0005
C1–H16 2.052 2.052 -0.0003
C1–H17 2.056 2.056 0.0005
C4–H18 2.040 2.040 -0.0002
C5–H19 2.039 2.039 0.0003
C8–H20 2.043 2.043 0.0002
C9–H21 2.045 2.045 0.0001
C11–H22 2.060 2.060 0.0001
C11–H23 2.058 2.058 -0.0001
C11–H24 2.056 2.056 0.0002
C12–H25 2.045 2.045 0.0002
C13–H26 2.044 2.044 -0.0002

CC(C)(C)/C=C/CC(N)=O

Energy above the relaxed shape: 0.3558 hartree

25
positions, forces
C 0.589 -2.573 2.886 0.2510 -0.0118 0.0022
C 0.937 0.225 2.394 -0.0123 -0.0374 0.1574
C -0.781 1.150 4.683 0.1228 -0.1422 0.0713
C 3.532 1.722 2.240 -0.1196 -0.0416 0.1076
C -0.672 0.737 0.569 -0.0895 0.1308 -0.1390
C -1.658 -0.640 -1.230 -0.0243 -0.0448 -0.0428
C -3.126 0.223 -3.552 0.0318 -0.1044 -0.0168
C -1.726 -0.257 -6.226 0.0894 -0.0095 0.0330
N 1.091 -0.035 -6.443 -0.2926 0.1236 0.3571
O -2.873 -0.795 -8.016 -0.0489 -0.0127 -0.0553
H 2.117 -3.377 1.249 -0.0489 -0.0001 0.0389
H -0.914 -3.634 3.137 -0.0824 -0.0344 0.0025
H 2.106 -3.190 4.908 -0.0478 0.0196 -0.0566
H -1.098 2.853 4.811 -0.0339 0.1818 0.0022
H 0.298 0.688 6.760 -0.0100 0.0163 -0.0524
H -2.307 0.143 5.323 -0.0479 -0.0325 -0.0149
H 2.682 3.381 2.221 -0.0099 0.0898 -0.0143
H 4.259 1.226 3.940 0.0354 -0.0023 0.0520
H 4.316 0.877 0.930 0.0895 -0.0578 -0.1399
H -1.268 2.953 0.310 0.0190 -0.0467 0.0056
H -1.438 -2.720 -1.151 0.0023 0.0138 -0.0030
H -4.956 -0.802 -3.873 0.0181 0.0126 0.0064
H -3.293 2.052 -3.736 -0.0201 0.1030 0.0068
H 1.715 0.266 -4.347 -0.0132 -0.0111 -0.0823
H 2.239 -0.444 -7.363 0.2418 -0.1018 -0.2258

Bond to hydrogen, length, relaxed length, force on H away from its neighbour:
C1–H11 2.379 2.061 -0.0581
C1–H12 1.857 2.059 0.0867
C1–H13 2.602 2.060 -0.0765
C3–H14 1.737 2.061 0.1846
C3–H15 2.386 2.061 -0.0533
C3–H16 1.937 2.059 0.0497
C4–H17 1.864 2.060 0.0846
C4–H18 1.914 2.062 0.0602
C4–H19 1.745 2.061 0.1732
C5–H20 2.309 2.059 -0.0503
C6–H21 2.093 2.050 -0.0136
C7–H22 2.122 2.056 -0.0227
C7–H23 1.846 2.063 0.1032
N9–H24 2.208 1.894 -0.0834
N9–H25 1.527 1.895 0.3451

CN(/C=C\c1ccccc1)CC(N)=O

Energy above the relaxed shape: 0.0556 hartree

28
positions, forces
C -3.180 -2.033 -1.450 -0.0584 -0.0072 -0.0276
N -2.065 -2.353 0.870 0.1851 0.0324 -0.0028
C 1.031 -2.720 0.151 -0.0410 0.0191 0.0109
C 2.558 -1.024 -0.963 -0.0109 -0.0020 0.0053
C 2.071 1.601 -1.693 0.0006 0.0039 -0.0007
C 0.094 3.057 -0.699 0.0001 -0.0014 0.0008
C -0.210 5.566 -1.405 -0.0005 0.0003 -0.0003
C 1.434 6.678 -3.130 0.0005 -0.0010 0.0001
C 3.413 5.262 -4.122 -0.0007 0.0004 -0.0003
C 3.731 2.761 -3.396 0.0002 -0.0011 0.0004
C -2.488 -4.419 2.373 -0.0503 -0.0295 0.0212
C -1.496 -4.313 5.070 0.0002 0.0044 -0.0006
N -0.628 -2.030 5.822 0.0003 -0.0001 -0.0009
O -1.595 -6.159 6.433 0.0006 -0.0003 -0.0019
H -2.451 -0.509 -2.616 0.0042 0.0004 0.0072
H -3.306 -3.745 -2.605 0.0012 -0.0016 -0.0020
H -5.066 -1.521 -0.809 -0.0157 0.0026 -0.0194
H 1.836 -4.536 0.675 -0.0087 -0.0010 0.0010
H 4.449 -1.696 -1.365 0.0008 -0.0008 -0.0003
H -1.201 2.216 0.639 0.0003 -0.0003 0.0003
H -1.740 6.658 -0.604 0.0001 -0.0002 -0.0001
H 1.179 8.625 -3.690 0.0001 0.0002 0.0002
H 4.708 6.104 -5.458 0.0002 0.0000 0.0001
H 5.287 1.673 -4.159 0.0001 0.0000 -0.0001
H -4.538 -4.252 2.501 -0.0102 -0.0178 0.0137
H -2.064 -6.310 1.647 0.0025 0.0009 -0.0044
H -0.414 -0.640 4.549 -0.0010 -0.0001 0.0001
H 0.125 -1.879 7.553 0.0003 0.0000 0.0002

Bond to hydrogen, length, relaxed length, force on H away from its neighbour:
C1–H15 2.053 2.053 -0.0023
C1–H16 2.069 2.069 0.0024
C1–H17 2.057 2.057 0.0090
C3–H18 2.054 2.054 -0.0023
C4–H19 2.047 2.047 0.0011
C6–H20 2.043 2.043 0.0001
C7–H21 2.043 2.043 -0.0002
C8–H22 2.042 2.042 0.0001
C9–H23 2.042 2.042 0.0001
C10–H24 2.046 2.046 0.0001
C11–H25 2.061 2.061 0.0096
C11–H26 2.069 2.069 0.0012
N13–H27 1.897 1.897 -0.0003
N13–H28 1.894 1.894 0.0003

COC(=O)CC(=O)/C=C(/O)CO

Energy above the relaxed shape: 0.0681 hartree

22
positions, forces
C -0.750 -1.133 7.739 0.0837 0.0352 0.0179
O 0.207 0.324 5.610 0.0374 -0.0403 0.0327
C -1.510 1.297 4.234 -0.0017 0.0617 -0.0341
O -3.692 1.459 4.743 -0.0336 -0.0091 0.0058
C -0.373 2.649 1.928 0.0104 0.0488 0.0278
C -0.214 0.784 -0.086 0.0116 -0.0237 -0.0742
O -0.921 -1.479 0.143 0.0199 0.0573 -0.0057
C 0.885 2.048 -2.634 -0.0675 -0.1880 0.0501
C 1.024 0.514 -4.691 0.0264 0.0327 0.0382
O 2.094 1.609 -6.660 -0.0018 -0.0094 -0.0365
C 0.604 -2.270 -4.816 -0.0421 -0.0270 -0.0166
O 1.306 -3.174 -7.319 0.0430 0.0659 0.0281
H -1.629 0.171 8.974 -0.0096 0.0072 0.0158
H -1.930 -2.468 7.124 -0.0491 -0.0509 -0.0245
H 0.984 -2.044 8.614 -0.0236 0.0152 -0.0105
H -1.585 4.373 1.312 0.0136 -0.0348 0.0106
H 1.608 3.630 2.296 -0.0374 -0.0282 -0.0041
H 1.238 3.812 -2.548 0.0279 0.1214 -0.0024
H 1.989 0.336 -7.968 0.0066 0.0031 -0.0090
H 1.554 -3.353 -3.346 0.0028 0.0065 -0.0010
H -1.482 -2.646 -4.596 0.0207 0.0045 0.0035
H 0.358 -4.522 -7.779 -0.0376 -0.0481 -0.0120

Bond to hydrogen, length, relaxed length, force on H away from its neighbour:
C1–H13 2.000 2.054 0.0187
C1–H14 1.885 2.055 0.0748
C1–H15 2.145 2.047 -0.0298
C5–H16 2.196 2.058 -0.0378
C5–H17 2.241 2.060 -0.0461
C8–H18 1.801 2.041 0.1243
O10–H19 1.828 1.830 0.0039
C11–H20 2.058 2.057 -0.0028
C11–H21 2.131 2.059 -0.0207
O12–H22 1.711 1.808 0.0620

C=NCc1ccc(OC)cc1

Energy above the relaxed shape: 0.1055 hartree

22
positions, forces
C -2.767 -6.287 -3.790 0.0004 0.0002 -0.0002
N -0.814 -4.904 -3.739 0.0003 0.0004 0.0007
C 0.418 -4.595 -1.296 0.0046 0.0046 -0.0096
C 0.579 -1.846 -0.585 -0.0594 -0.0646 0.0986
C -0.361 -0.985 1.701 -0.0157 -0.0130 0.0261
C -0.196 1.559 2.393 -0.0020 -0.0017 0.0038
C 0.925 3.266 0.746 0.0008 0.0305 0.0100
O 1.187 5.782 1.209 -0.0021 -0.0011 0.0034
C 0.191 6.693 3.513 0.0003 0.0015 0.0007
C 1.869 2.426 -1.574 -0.0023 0.1387 0.0608
C 1.482 0.094 -1.682 0.1002 -0.1103 -0.2548
H -3.523 -7.227 -2.113 -0.0004 -0.0004 0.0005
H -3.746 -6.560 -5.569 0.0000 -0.0001 0.0002
H 2.322 -5.372 -1.481 -0.0001 0.0009 -0.0003
H -0.557 -5.649 0.200 0.0002 0.0025 0.0005
H -1.250 -2.303 2.989 -0.0016 0.0010 0.0040
H -0.947 2.155 4.192 0.0003 -0.0001 -0.0007
H 0.538 8.714 3.518 -0.0001 0.0002 0.0004
H 1.139 5.831 5.129 -0.0001 -0.0001 -0.0001
H -1.836 6.342 3.639 0.0000 0.0000 0.0000
H 2.726 3.790 -2.828 0.0004 -0.0098 -0.0046
H 2.408 -0.732 -4.031 -0.0234 0.0206 0.0606

Bond to hydrogen, length, relaxed length, force on H away from its neighbour:
C1–H12 2.066 2.066 0.0007
C1–H13 2.049 2.049 -0.0002
C3–H14 2.065 2.065 -0.0004
C3–H15 2.074 2.074 -0.0010
C5–H16 2.046 2.046 0.0026
C6–H17 2.039 2.039 -0.0008
C9–H18 2.051 2.051 0.0002
C9–H19 2.062 2.062 -0.0001
C9–H20 2.061 2.061 0.0000
C10–H21 2.041 2.041 -0.0036
C11–H22 2.657 2.043 -0.0681

S/C=N\Cc1ccco1

Energy above the relaxed shape: 0.0190 hartree

16
positions, forces
S 4.528 -4.900 -1.354 0.0141 -0.0167 -0.0084
C 4.426 -2.481 0.837 0.0057 0.0193 0.0351
N 2.623 -0.886 1.145 0.0055 -0.0170 -0.0176
C 0.570 -1.170 -0.712 0.0027 -0.0527 0.0232
C -1.357 0.684 -0.241 -0.0277 0.0637 0.0160
C -1.507 2.721 1.441 -0.0274 -0.0510 -0.0669
C -3.777 3.976 0.808 -0.0206 0.0348 0.0393
C -4.947 2.738 -1.051 0.0314 -0.0224 -0.0123
O -3.367 0.782 -1.827 -0.0160 -0.0071 -0.0017
H 6.837 -5.872 -0.666 -0.0161 0.0089 -0.0030
H 6.016 -2.411 2.210 -0.0112 0.0000 -0.0130
H -0.271 -3.190 -0.593 0.0099 0.0266 0.0030
H 1.300 -1.139 -2.582 0.0074 0.0084 -0.0217
H -0.224 2.945 2.817 0.0400 0.0168 0.0471
H -4.656 5.556 1.873 0.0110 -0.0133 -0.0116
H -6.698 2.909 -1.996 -0.0088 0.0016 -0.0076

Bond to hydrogen, length, relaxed length, force on H away from its neighbour:
S1–H10 2.598 2.525 -0.0184
C2–H11 2.102 2.047 -0.0170
C4–H12 2.191 2.072 -0.0282
C4–H13 2.008 2.073 0.0230
C6–H14 1.895 2.028 0.0633
C7–H15 2.098 2.032 -0.0205
C8–H16 1.997 2.030 0.0114